Bond dissociation enthalpy by substituent (calculated, isolated molecules, 298.15 K, machine-learned potential, ±1.9 kJ/mol)

substituent: molecule; product; bond dissociation enthalpy (kJ/mol)
- amino: NCCC(Cl)Cl; N[CH]CC(Cl)Cl + [H]; 385
- 2-hydroxyethyl: OCCCCC(Cl)Cl; OCC[CH]CC(Cl)Cl + [H]; 414
- tert-butyl: CC(C)(C)CCC(Cl)Cl; CC(C)(C)[CH]CC(Cl)Cl + [H]; 416
- hydroxymethyl: OCCCC(Cl)Cl; OC[CH]CC(Cl)Cl + [H]; 418
- fluoro: FCCC(Cl)Cl; F[CH]CC(Cl)Cl + [H]; 418
- difluoromethyl: FC(F)CCC(Cl)Cl; FC(F)[CH]CC(Cl)Cl + [H]; 425
- H: CCC(Cl)Cl; [CH2]CC(Cl)Cl + [H]; 427

- carboxymethyl: O=C(O)CCCC(O)Cl; O=C(O)CCC[C](O)Cl + [H]; 394
- 2-oxopropyl: CC(=O)CCCC(O)Cl; CC(=O)CCC[C](O)Cl + [H]; 394
- fluoromethyl: OC(Cl)CCCF; O[C](Cl)CCCF + [H]; 397
- H: CCC(O)Cl; CC[C](O)Cl + [H]; 397
- 4-chlorophenyl: OC(Cl)CCc1ccc(Cl)cc1; O[C](Cl)CCc1ccc(Cl)cc1 + [H]; 399
- chloro: OC(Cl)CCCl; O[C](Cl)CCCl + [H]; 399